Enthalpies of homolysis of CP(C)C(Nc1cc(CNc2nnns2)ccn1)c1ccns1, computed (isolated molecules, 298.15 K, ±0.8 kcal/mol):

| bond | radicals formed | enthalpy of homolysis (kcal/mol) |
| --- | --- | --- |
| C-H | CP(C)C(Nc1cc(CNc2nnns2)ccn1)c1[c]cns1 + [H] | 117.2 |
| C-H | CP(C)C(Nc1cc(CNc2nnns2)[c]cn1)c1ccns1 + [H] | 114.6 |
| C-H | CP(C)C(Nc1[c]c(CNc2nnns2)ccn1)c1ccns1 + [H] | 112.7 |
| C-H | CP(C)C(Nc1cc(CNc2nnns2)ccn1)c1c[c]ns1 + [H] | 110.8 |
| C-N | CP(C)C(Nc1cc(C[NH])ccn1)c1ccns1 + [c]1nnns1 | 110.6 |
| C-H | CP(C)C(Nc1cc(CNc2nnns2)c[c]n1)c1ccns1 + [H] | 107.3 |
| C-N | CP(C)C([NH])c1ccns1 + [c]1cc(CNc2nnns2)ccn1 | 102.5 |
| C-C | CP(C)[CH]Nc1cc(CNc2nnns2)ccn1 + [c]1ccns1 | 98.5 |
| C-C | CP(C)C(Nc1c[c]ccn1)c1ccns1 + [CH2]Nc1nnns1 | 97.3 |
| C-H | [CH2]P(C)C(Nc1cc(CNc2nnns2)ccn1)c1ccns1 + [H] | 96.3 |
| N-H | CP(C)C(Nc1cc(C[N]c2nnns2)ccn1)c1ccns1 + [H] | 95.3 |
| N-H | CP(C)C([N]c1cc(CNc2nnns2)ccn1)c1ccns1 + [H] | 93.7 |
| C-H | CP(C)C(Nc1cc([CH]Nc2nnns2)ccn1)c1ccns1 + [H] | 85.7 |
| C-H | CP(C)[C](Nc1cc(CNc2nnns2)ccn1)c1ccns1 + [H] | 80.6 |
| C-P | [CH3] + C[P]C(Nc1cc(CNc2nnns2)ccn1)c1ccns1 | 75.4 |
| C-N | [CH2]c1ccnc(NC(c2ccns2)P(C)C)c1 + [NH]c1nnns1 | 71.9 |
| C-N | CP(C)[CH]c1ccns1 + [NH]c1cc(CNc2nnns2)ccn1 | 65.6 |
| C-P | C[P]C + [CH](Nc1cc(CNc2nnns2)ccn1)c1ccns1 | 56.6 |